# Bridge cut from table salt, Na25Cl25, heated, 1.5 ps at each temperature, calculated

| temperature (K) | bonds left from before heating | pieces | outcome |
| --- | --- | --- | --- |
| 300 | 99% | 1 | bends but holds |
| 700 | 92% | 1 | bends but holds |
| 1100 | 79% | 1 | rearranges |
| 1600 | 53% | 1 | loses its order |
| 2200 | 33% | 1 | loses its order |